## Conformers of C[C@@H](Oc1[nH]c(N)nc1C(F)(F)F)S(C)(=O)=O (calculated, gas phase, atoms numbered as in the SMILES, hydrogens last, from a machine-learned potential, ±0.1 kcal/mol)

{"conformer": "1", "shape": "C1-C2-O3-C4 -135°; C2-O3-C4-N5 -76°; N5-C6-N7-H23 -173°; N8-C9-C10-F11 51°; C1-C2-S14-C15 -61°; hydrogen bond N5-H···O16 1.99 Å", "relative_energy_kcal_per_mol": 0.00}
{"conformer": "2", "shape": "C1-C2-O3-C4 -135°; C2-O3-C4-N5 -77°; N5-C6-N7-H23 45°; N8-C9-C10-F11 53°; C1-C2-S14-C15 -61°; hydrogen bond N5-H···O16 2.01 Å", "relative_energy_kcal_per_mol": 0.17}
{"conformer": "3", "shape": "C1-C2-O3-C4 25°; C2-O3-C4-N5 77°; N5-C6-N7-H23 -172°; N8-C9-C10-F11 -172°; C1-C2-S14-C15 176°; hydrogen bond N5-H···O16 2.01 Å", "relative_energy_kcal_per_mol": 0.36}
{"conformer": "4", "shape": "C1-C2-O3-C4 68°; C2-O3-C4-N5 93°; N5-C6-N7-H23 174°; N8-C9-C10-F11 165°; C1-C2-S14-C15 -43°; hydrogen bond N5-H···O17 2.09 Å", "relative_energy_kcal_per_mol": 2.81}